**Computed conformers (gas phase, atoms numbered as in the SMILES, hydrogens last, ±0.4 kJ/mol)**

C=CC/C=C\C=C\c1ccc(C(F)(F)F)cc1:

| conformer | shape | ΔE (kJ/mol) |
| --- | --- | --- |
| 1 | C1-C2-C3-C4 -11°; C2-C3-C4-C5 93°; C4-C5-C6-C7 180°; C6-C7-C8-C9 173°; C10-C11-C12-F13 -124° | 0.0 |
| 2 | C1-C2-C3-C4 10°; C2-C3-C4-C5 -90°; C4-C5-C6-C7 -179°; C6-C7-C8-C9 4°; C10-C11-C12-F13 164° | 0.0 |
| 3 | C1-C2-C3-C4 -117°; C2-C3-C4-C5 -118°; C4-C5-C6-C7 -178°; C6-C7-C8-C9 -174°; C10-C11-C12-F13 29° | 0.5 |
| 4 | C1-C2-C3-C4 -117°; C2-C3-C4-C5 -108°; C4-C5-C6-C7 179°; C6-C7-C8-C9 -9°; C10-C11-C12-F13 -102° | 0.7 |
| 5 | C1-C2-C3-C4 -122°; C2-C3-C4-C5 84°; C4-C5-C6-C7 -178°; C6-C7-C8-C9 -167°; C10-C11-C12-F13 36° | 2.7 |

C#CC[C@H](C=C)OC/C=C/S:

| conformer | shape | ΔE (kJ/mol) |
| --- | --- | --- |
| 1 | C2-C3-C4-C5 -60°; C3-C4-C5-C6 -109°; C3-C4-O7-C8 -157°; C4-O7-C8-C9 74°; O7-C8-C9-C10 -119° | 0.0 |
| 2 | C2-C3-C4-C5 -170°; C3-C4-C5-C6 -110°; C3-C4-O7-C8 -153°; C4-O7-C8-C9 72°; O7-C8-C9-C10 -123° | 1.0 |
| 3 | C2-C3-C4-C5 -60°; C3-C4-C5-C6 -109°; C3-C4-O7-C8 -157°; C4-O7-C8-C9 72°; O7-C8-C9-C10 -122° | 1.1 |
| 4 | C2-C3-C4-C5 -61°; C3-C4-C5-C6 -109°; C3-C4-O7-C8 -157°; C4-O7-C8-C9 -173°; O7-C8-C9-C10 3° | 1.9 |
| 5 | C2-C3-C4-C5 -65°; C3-C4-C5-C6 118°; C3-C4-O7-C8 -168°; C4-O7-C8-C9 -176°; O7-C8-C9-C10 -118° | 2.0 |

CS(=O)(=O)CC(=O)O/N=C/C(N)=O:

| conformer | shape | ΔE (kJ/mol) |
| --- | --- | --- |
| 1 | C1-S2-C5-C6 69°; S2-C5-C6-O7 -72°; C5-C6-O8-N9 -179°; C6-O8-N9-C10 178°; N9-C10-C11-N12 3° | 0.0 |
| 2 | C1-S2-C5-C6 -68°; S2-C5-C6-O7 76°; C5-C6-O8-N9 177°; C6-O8-N9-C10 -175°; N9-C10-C11-N12 -1° | 0.0 |
| 3 | C1-S2-C5-C6 125°; S2-C5-C6-O7 -113°; C5-C6-O8-N9 -7°; C6-O8-N9-C10 -177°; N9-C10-C11-N12 -10°; hydrogen bond N12-H···O4 2.06 Å | 0.0 |
| 4 | C1-S2-C5-C6 55°; S2-C5-C6-O7 -93°; C5-C6-O8-N9 -10°; C6-O8-N9-C10 -168°; N9-C10-C11-N12 -27°; hydrogen bond N12-H···O3 2.24 Å | 1.4 |

O=C(N[C@H]1CCC[C@H]2SCO[C@H]21)[C@H]1CC[C@H]2CNC[C@H]2OC1:

| conformer | shape | ΔE (kJ/mol) |
| --- | --- | --- |
| 1 | O1-C2-N3-C4 -10°; C2-N3-C4-C5 154°; O1-C2-C13-C14 69°; N3 on C4 equatorial; S9 on C8 equatorial; O11 on C12 axial; hydrogen bond N3-H···O21 1.95 Å | 0.0 |
| 2 | O1-C2-N3-C4 -12°; C2-N3-C4-C5 160°; O1-C2-C13-C14 67°; hydrogen bond N3-H···O21 1.92 Å | 8.0 |
| 3 | O1-C2-N3-C4 -10°; C2-N3-C4-C5 151°; O1-C2-C13-C14 125°; N3 on C4 equatorial; S9 on C8 equatorial; O11 on C12 axial | 26.6 |
| 4 | O1-C2-N3-C4 -12°; C2-N3-C4-C5 158°; O1-C2-C13-C14 -42°; N3 on C4 equatorial; S9 on C8 equatorial; O11 on C12 axial | 28.5 |
| 5 | O1-C2-N3-C4 -174°; C2-N3-C4-C5 83°; O1-C2-C13-C14 -90°; N3 on C4 equatorial; S9 on C8 equatorial; O11 on C12 axial | 33.3 |